Computed bond dissociation enthalpies (gas phase, 298.15 K, some bonds left out, machine-learned potential, ±1.8 kJ/mol)

CB(C)CC(F)F

bond: radicals formed | bond dissociation enthalpy (kJ/mol)
- C-C: [CH2]B(C)C + F[CH]F | 377
- C-H: [CH2]B(C)CC(F)F + [H] | 402
- C-H: CB(C)[CH]C(F)F + [H] | 406
- C-H: CB(C)C[C](F)F + [H] | 421
- C-B: [CH3] + C[B]CC(F)F | 436
- C-B: C[B]C + [CH2]C(F)F | 441
- C-F: CB(C)C[CH]F + [F] | 509

CB(C)CC(N)=O

- C-C: [CH2]B(C)C + N[C]=O | 345
- C-H: CB(C)[CH]C(N)=O + [H] | 394
- C-H: [CH2]B(C)CC(N)=O + [H] | 401
- C-N: CB(C)C[C]=O + [NH2] | 410
- C-B: C[B]C + [CH2]C(N)=O | 420
- C-B: [CH3] + C[B]CC(N)=O | 435
- N-H: CB(C)CC([NH])=O + [H] | 464

CB(C)CCCO

- C-C: [CH2]B(C)C + [CH2]CO | 361
- C-C: [CH2]CB(C)C + [CH2]O | 363
- C-H: CB(C)[CH]CCO + [H] | 402
- C-O: [CH2]CCB(C)C + [OH] | 412
- C-H: [CH2]B(C)CCCO + [H] | 413
- C-H: CB(C)CC[CH]O + [H] | 416
- C-B: C[B]C + [CH2]CCO | 441